**Reaction energies (computed, gas phase, 298.15 K, ±0.03 eV)**

reaction	type	ΔH (eV)	ΔG (eV)	log10 K
CC(=O)ON1CCOC(Cl)(C#N)C1 + Cl ⇌ CC(=O)ON1CCOC(C#N)C1 + ClCl	reverse of the chlorination of a saturated carbon	1.167	1.136	-19.2
C#N + CC(=O)ON1CCOC(C)C1 ⇌ CC(=O)ON1CCOC(C#N)C1 + C	reverse of the exchange of groups with methane	-0.079	-0.063	1.1
CC + N#CC1CN(OC=O)CCO1 ⇌ CC(=O)ON1CCOC(C#N)C1 + C	reverse of the exchange of groups with methane	-0.414	-0.392	6.6
CC(=O)ON1CCOC(C#N)C1Cl + Cl ⇌ CC(=O)ON1CCOC(C#N)C1 + ClCl	reverse of the chlorination of a saturated carbon	1.292	1.261	-21.3
CC(=O)ON1CCOC(C(N)=O)C1 ⇌ CC(=O)ON1CCOC(C#N)C1 + O	reverse of the addition of water to the C≡N bond	1.046	0.557	-9.4
CC(=O)ON1CCOC(C(C)(O)C#N)C1 ⇌ CC(=O)ON1CCOC(C(C)=O)C1 + C#N	reverse of the addition of hydrogen cyanide to the carbonyl group	0.569	0.054	-0.9
CC + CC(=O)ON1CCOC(C=O)C1 ⇌ CC(=O)ON1CCOC(C(C)=O)C1 + C	reverse of the exchange of groups with methane	-0.461	-0.412	7.0
CN=C(C)C1CN(OC(C)=O)CCO1 + O ⇌ CC(=O)ON1CCOC(C(C)=O)C1 + CN	reverse of the imine formation with methylamine	0.055	0.014	-0.2
CC(=O)ON1CCOC(C(=O)CCl)C1 + Cl ⇌ CC(=O)ON1CCOC(C(C)=O)C1 + ClCl	reverse of the chlorination of a saturated carbon	1.050	1.014	-17.1
CC(=O)ON1CCOC(C(C)O)C1 ⇌ CC(=O)ON1CCOC(C(C)=O)C1 + [H][H]	reverse of the hydrogenation of the C=O bond	0.730	0.330	-5.6
CC(=O)ON1CCOC(C)C1 + CC=O ⇌ CC(=O)ON1CCOC(C(C)=O)C1 + C	reverse of the exchange of groups with methane	-0.279	-0.188	3.2
CC(=O)ON1CCOC(C(C)(O)O)C1 ⇌ CC(=O)ON1CCOC(C(C)=O)C1 + O	reverse of the hydration of the carbonyl group	0.246	-0.280	4.7
CC(=O)ON1CCOC(C(C)=O)C1Cl + Cl ⇌ CC(=O)ON1CCOC(C(C)=O)C1 + ClCl	reverse of the chlorination of a saturated carbon	1.361	1.327	-22.4
CC(=O)ON1CC(C)OC(Cl)C1 + Cl ⇌ CC(=O)ON1CCOC(C)C1 + ClCl	reverse of the chlorination of a saturated carbon	1.357	1.331	-22.5
CC(=O)ON1CCOC(CCl)C1 + Cl ⇌ CC(=O)ON1CCOC(C)C1 + ClCl	reverse of the chlorination of a saturated carbon	1.167	1.148	-19.4
CC + CC1CN(OC=O)CCO1 ⇌ CC(=O)ON1CCOC(C)C1 + C	reverse of the exchange of groups with methane	-0.412	-0.392	6.6
CC + O=CON1CCOC(C2CC2)C1 ⇌ CC(=O)ON1CCOC(C2CC2)C1 + C	reverse of the exchange of groups with methane	-0.412	-0.392	6.6
CCCC1CN(OC(C)=O)CCO1 ⇌ CC(=O)ON1CCOC(C2CC2)C1 + [H][H]	reverse of the opening of the three-membered ring with hydrogen	1.575	1.247	-21.1
CC(=O)ON1CCOC(C(C)C)C1 ⇌ CC(=O)ON1CCOC(C2CC2)C1 + [H][H]	reverse of the opening of the three-membered ring with hydrogen	1.617	1.268	-21.4
CC(=O)ON1CC(Cl)OC(C2CC2)C1 + Cl ⇌ CC(=O)ON1CCOC(C2CC2)C1 + ClCl	reverse of the chlorination of a saturated carbon	1.325	1.307	-22.1
CC(=O)ON1CCOC(C2CC2)C1Cl + Cl ⇌ CC(=O)ON1CCOC(C2CC2)C1 + ClCl	reverse of the chlorination of a saturated carbon	1.362	1.328	-22.4
CC(=O)ON1CCOC(C(=O)O)C1 + O ⇌ CC(=O)ON1CCOC(C=O)C1 + OO	reverse of the oxidation of the C(=O)-H group with hydrogen peroxide	3.805	3.720	-62.9
C=O + CC(=O)ON1CCOC(C)C1 ⇌ CC(=O)ON1CCOC(C=O)C1 + C	reverse of the exchange of groups with methane	-0.294	-0.259	4.4
CC(=O)ON1CCOC(CO)C1 ⇌ CC(=O)ON1CCOC(C=O)C1 + [H][H]	reverse of the hydrogenation of the C=O bond	0.898	0.499	-8.4
CC(=O)ON1CCOC(C=NO)C1 + O ⇌ CC(=O)ON1CCOC(C=O)C1 + NO	reverse of the oxime formation	0.585	0.500	-8.4
COC(O)C1CN(OC(C)=O)CCO1 ⇌ CC(=O)ON1CCOC(C=O)C1 + CO	reverse of the addition of methanol to the carbonyl group	0.572	0.003	-0.0
CC(=O)ON1CCOC(C(O)O)C1 ⇌ CC(=O)ON1CCOC(C=O)C1 + O	reverse of the hydration of the carbonyl group	0.404	-0.115	1.9
CC(=O)ON1CCOC(C(O)C#N)C1 ⇌ CC(=O)ON1CCOC(C=O)C1 + C#N	reverse of the addition of hydrogen cyanide to the carbonyl group	0.610	0.098	-1.7
CC(=O)ON1CCOC(C=O)C1Cl + Cl ⇌ CC(=O)ON1CCOC(C=O)C1 + ClCl	reverse of the chlorination of a saturated carbon	1.256	1.198	-20.3
CC(=O)ON1CCOC(Cl)(CN)C1 + Cl ⇌ CC(=O)ON1CCOC(CN)C1 + ClCl	reverse of the chlorination of a saturated carbon	1.452	1.404	-23.7
CC + NCC1CN(OC=O)CCO1 ⇌ CC(=O)ON1CCOC(CN)C1 + C	reverse of the exchange of groups with methane	-0.418	-0.402	6.8
C=C1CN(OC(C)=O)CCO1 + O ⇌ CC(=O)ON1CCOC(CO)C1	reverse of the loss of water	-0.397	0.096	-1.6
CC(=O)ON1CCOC(C=O)C1 + [H][H] ⇌ CC(=O)ON1CCOC(CO)C1	reverse of the loss of hydrogen from the alcohol	-0.898	-0.499	8.4
CC(=O)ON1CCOC(Cl)(CO)C1 + Cl ⇌ CC(=O)ON1CCOC(CO)C1 + ClCl	reverse of the chlorination of a saturated carbon	1.421	1.378	-23.3
CC + O=CON1CCOC(CO)C1 ⇌ CC(=O)ON1CCOC(CO)C1 + C	reverse of the exchange of groups with methane	-0.425	-0.420	7.1
CC(=O)ON1CC(Cl)OC(CO)C1 + Cl ⇌ CC(=O)ON1CCOC(CO)C1 + ClCl	reverse of the chlorination of a saturated carbon	1.288	1.243	-21.0
CC + O=CON1CCOC(Cc2ccccc2)C1 ⇌ CC(=O)ON1CCOC(Cc2ccccc2)C1 + C	reverse of the exchange of groups with methane	-0.406	-0.382	6.5
O=C(CCl)ON1CCOC(Cc2ccccc2)C1 + Cl ⇌ CC(=O)ON1CCOC(Cc2ccccc2)C1 + ClCl	reverse of the chlorination of a saturated carbon	0.978	0.927	-15.7
CC(=O)ON1CCOC(Cc2cccc(Cl)c2)C1 + Cl ⇌ CC(=O)ON1CCOC(Cc2ccccc2)C1 + ClCl	reverse of the chlorination of the aromatic ring	1.281	1.246	-21.1
CC(=O)ON1CCOC(C)C1 + Cc1ccccc1 ⇌ CC(=O)ON1CCOC(Cc2ccccc2)C1 + C	reverse of the exchange of groups with methane	-0.121	0.027	-0.5
CC(=O)ON1CCOC(Cc2cccc([N+](=O)[O-])c2)C1 + O ⇌ CC(=O)ON1CCOC(Cc2ccccc2)C1 + O[N+](=O)[O-]	reverse of the nitration of the aromatic ring with nitric acid	1.334	1.258	-21.3
CC(=O)ON1CCOC(Cc2ccccc2[N+](=O)[O-])C1 + O ⇌ CC(=O)ON1CCOC(Cc2ccccc2)C1 + O[N+](=O)[O-]	reverse of the nitration of the aromatic ring with nitric acid	1.198	1.119	-18.9
CC(=O)ON1CCOC(Cc2ccc(Cl)cc2)C1 + Cl ⇌ CC(=O)ON1CCOC(Cc2ccccc2)C1 + ClCl	reverse of the chlorination of the aromatic ring	1.276	1.248	-21.1
CC(=O)ON1CC(Cl)OC(Cc2ccccc2)C1 + Cl ⇌ CC(=O)ON1CCOC(Cc2ccccc2)C1 + ClCl	reverse of the chlorination of a saturated carbon	1.349	1.316	-22.2